# Proton affinities, calculated (gas phase, 298.15 K, from a machine-learned potential, ±0.6 kcal/mol)

## CC(C)(C)c1c[nH]c2cc(C#N)ccc12

ion formed	atom	proton affinity (kcal/mol)
CC(C)(C)c1c[nH]c2cc(C#[NH+])ccc12	N	204.0

## CC(C)(C)c1c[nH]c2cc(C(N)=O)ccc12

ion formed	atom	proton affinity (kcal/mol)
CC(C)(C)c1c[nH]c2cc(C(N)=[OH+])ccc12	O	221.3

## CC(C)(C)c1c[nH]c2cc(C=O)ccc12

ion formed	atom	proton affinity (kcal/mol)
CC(C)(C)c1c[nH]c2cc(C=[OH+])ccc12	O	215.1